Conformers (computed, gas phase, atoms numbered as in the SMILES, hydrogens last, ±0.1 kcal/mol)

CS(=O)(=O)c1nc(CO)co1:

conformer	shape	relative energy (kcal/mol)
1	C1-S2-C5-N6 6°; N6-C7-C8-O9 -61°; C7-C8-O9-H17 56°	0.00
2	C1-S2-C5-N6 0°; N6-C7-C8-O9 -180°; C7-C8-O9-H17 180°	0.26
3	C1-S2-C5-N6 103°; N6-C7-C8-O9 -56°; C7-C8-O9-H17 56°	0.84

CSc1coc(C(C)C)n1:

conformer	shape	relative energy (kcal/mol)
1	C1-S2-C3-C4 -130°; O5-C6-C7-C8 -66°	0.00
2	C1-S2-C3-C4 130°; O5-C6-C7-C8 172°	0.02
3	C1-S2-C3-C4 -132°; O5-C6-C7-C8 -59°	0.25
4	C1-S2-C3-C4 179°; O5-C6-C7-C8 -61°	1.14
5	C1-S2-C3-C4 -177°; O5-C6-C7-C8 -121°	1.38

CSc1coc(C2CC2)n1:

conformer	shape	relative energy (kcal/mol)
1	C1-S2-C3-C4 131°; O5-C6-C7-C8 -148°	0.00
2	C1-S2-C3-C4 132°; O5-C6-C7-C8 34°	0.28
3	C1-S2-C3-C4 -180°; O5-C6-C7-C8 -147°	0.93
4	C1-S2-C3-C4 180°; O5-C6-C7-C8 36°	1.18

CSc1coc(C=O)n1:

conformer	shape	relative energy (kcal/mol)
1	C1-S2-C3-C4 0°; O5-C6-C7-O8 1°	0.00
2	C1-S2-C3-C4 -180°; O5-C6-C7-O8 0°	0.01
3	C1-S2-C3-C4 -180°; O5-C6-C7-O8 -180°	1.61

CSc1coc(CO)n1:

conformer	shape	relative energy (kcal/mol)
1	C1-S2-C3-C4 129°; O5-C6-C7-O8 -177°; C6-C7-O8-H16 -6°; hydrogen bond O8-H···N9 2.16 Å	0.00
2	C1-S2-C3-C4 -132°; O5-C6-C7-O8 56°; C6-C7-O8-H16 -62°	1.29

CSc1coc(NC(C)=O)n1:

conformer	shape	relative energy (kcal/mol)
1	C1-S2-C3-C4 -131°; O5-C6-N7-C8 179°; C6-N7-C8-C9 0°	0.00
2	C1-S2-C3-C4 1°; O5-C6-N7-C8 -177°; C6-N7-C8-C9 1°	0.38
3	C1-S2-C3-C4 -133°; O5-C6-N7-C8 9°; C6-N7-C8-C9 -1°	1.42